Bond strengths (calculated, isolated molecules, 298.15 K, some bonds left out, ±2 kJ/mol)

CC(=O)OC(CC#N)CS(C)(=O)=O

{"bond": "C-C", "radicals_formed": "[CH2]C(CS(C)(=O)=O)OC(C)=O + [C]#N", "bond_dissociation_enthalpy_kj_per_mol": 505.0}
{"bond": "C-H", "radicals_formed": "[CH2]S(=O)(=O)CC(CC#N)OC(C)=O + [H]", "bond_dissociation_enthalpy_kj_per_mol": 435.5}
{"bond": "C-O", "radicals_formed": "C[C]=O + CS(=O)(=O)CC([O])CC#N", "bond_dissociation_enthalpy_kj_per_mol": 426.3}
{"bond": "C-H", "radicals_formed": "CC(=O)OC([CH]S(C)(=O)=O)CC#N + [H]", "bond_dissociation_enthalpy_kj_per_mol": 423.8}
{"bond": "C-H", "radicals_formed": "[CH2]C(=O)OC(CC#N)CS(C)(=O)=O + [H]", "bond_dissociation_enthalpy_kj_per_mol": 412.5}
{"bond": "C-H", "radicals_formed": "CC(=O)O[C](CC#N)CS(C)(=O)=O + [H]", "bond_dissociation_enthalpy_kj_per_mol": 407.1}
{"bond": "C-C", "radicals_formed": "[CH3] + CS(=O)(=O)CC(CC#N)O[C]=O", "bond_dissociation_enthalpy_kj_per_mol": 405.4}
{"bond": "C-H", "radicals_formed": "CC(=O)OC([CH]C#N)CS(C)(=O)=O + [H]", "bond_dissociation_enthalpy_kj_per_mol": 399.4}
{"bond": "C-C", "radicals_formed": "CC(=O)O[CH]CC#N + [CH2]S(C)(=O)=O", "bond_dissociation_enthalpy_kj_per_mol": 390.1}
{"bond": "C-O", "radicals_formed": "CC([O])=O + CS(=O)(=O)C[CH]CC#N", "bond_dissociation_enthalpy_kj_per_mol": 368.0}
{"bond": "C-C", "radicals_formed": "CC(=O)O[CH]CS(C)(=O)=O + [CH2]C#N", "bond_dissociation_enthalpy_kj_per_mol": 339.6}
{"bond": "C-S", "radicals_formed": "CC(=O)OC(CC#N)C[S](=O)=O + [CH3]", "bond_dissociation_enthalpy_kj_per_mol": 304.0}
{"bond": "C-S", "radicals_formed": "[CH2]C(CC#N)OC(C)=O + C[S](=O)=O", "bond_dissociation_enthalpy_kj_per_mol": 303.3}

CC(=O)OC(CC#N)S(C)(=O)=O

{"bond": "C-C", "radicals_formed": "[CH2]C(OC(C)=O)S(C)(=O)=O + [C]#N", "bond_dissociation_enthalpy_kj_per_mol": 496.7}
{"bond": "C-H", "radicals_formed": "[CH2]S(=O)(=O)C(CC#N)OC(C)=O + [H]", "bond_dissociation_enthalpy_kj_per_mol": 437.8}
{"bond": "C-H", "radicals_formed": "CC(=O)O[C](CC#N)S(C)(=O)=O + [H]", "bond_dissociation_enthalpy_kj_per_mol": 418.1}
{"bond": "C-H", "radicals_formed": "[CH2]C(=O)OC(CC#N)S(C)(=O)=O + [H]", "bond_dissociation_enthalpy_kj_per_mol": 415.9}
{"bond": "C-C", "radicals_formed": "[CH3] + CS(=O)(=O)C(CC#N)O[C]=O", "bond_dissociation_enthalpy_kj_per_mol": 410.7}
{"bond": "C-H", "radicals_formed": "CC(=O)OC([CH]C#N)S(C)(=O)=O + [H]", "bond_dissociation_enthalpy_kj_per_mol": 394.1}
{"bond": "C-O", "radicals_formed": "CC([O])=O + CS(=O)(=O)[CH]CC#N", "bond_dissociation_enthalpy_kj_per_mol": 369.3}
{"bond": "C-C", "radicals_formed": "CC(=O)O[CH]S(C)(=O)=O + [CH2]C#N", "bond_dissociation_enthalpy_kj_per_mol": 347.4}
{"bond": "C-S", "radicals_formed": "CC(=O)OC(CC#N)[S](=O)=O + [CH3]", "bond_dissociation_enthalpy_kj_per_mol": 303.8}
{"bond": "C-S", "radicals_formed": "CC(=O)O[CH]CC#N + C[S](=O)=O", "bond_dissociation_enthalpy_kj_per_mol": 283.0}